# Electron affinities of radicals (computed, gas phase, 298.15 K, machine-learned potential, ±2 kJ/mol)

radical,anion,electron affinity (kJ/mol)
[CH2]S(=O)(=O)c1cncs1,[CH2-]S(=O)(=O)c1cncs1,258